## Calculated isomers (gas phase, 298.15 K)

### C10H19ClS (±2 kJ/mol)

isomer	enthalpy above the lowest of these (kJ/mol)
CS[C@H]1C[C@H](C(C)C)CC[C@@H]1Cl	0
CS[C@H]1C[C@H](Cl)[C@@H](C(C)(C)C)C1	13

### C11H15P (±2 kJ/mol)

isomer	enthalpy above the lowest of these (kJ/mol)
CP(C)[C@H]1CCc2ccccc21	0
C=C[C@H](c1ccccc1)P(C)C	74

### C9H19OP (±0.9 kJ/mol)

isomer	enthalpy above the lowest of these (kJ/mol)
CP(C)/C=C(\O)CC(C)(C)C	0
CP(C)/C=C(/O)CC(C)(C)C	9